Bonds broken and formed, computed (isolated molecules, 298.15 K, bond dissociation enthalpies in kcal/mol, ±0.4 kcal/mol)

[N-]=[N+]=NC(=O)C=CCN + F -> [N-]=[N+]=NC(=O)C=CCF + N
Broken: C-N in [N-]=[N+]=NC(=O)C=CCN 68.8, F-H in F 136.3
Formed: C-F in [N-]=[N+]=NC(=O)C=CCF 94.4, N-H in N 107.2
ΔH = 205.1 - 201.6 = 3.5 kcal/mol

[SiH3]C=CC1CC1 + CCl -> C + [SiH3]C=CC1CC1Cl
Broken: H-C in [SiH3]C=CC1CC1 107.8, C-Cl in CCl 83.6
Formed: H-C in C 104.7, C-Cl in [SiH3]C=CC1CC1Cl 90.9
ΔH = 191.4 - 195.6 = -4.2 kcal/mol

C=C(C)C=N + F -> CF + C=CC=N
Broken: C-C in C=C(C)C=N 97.5, F-H in F 136.3
Formed: C-F in CF 110.3, C-H in C=CC=N 105.4
ΔH = 233.8 - 215.7 = 18.1 kcal/mol

C=N + N -> N=CN + [H][H]
Broken: C-H in C=N 95.9, N-H in N 107.2
Formed: C-N in N=CN 98.2, H-H in [H][H] 104.1
ΔH = 203.1 - 202.3 = 0.8 kcal/mol

CC#CC=N + F -> N=CF + C#CC
Broken: C-C in CC#CC=N 123.1, F-H in F 136.3
Formed: C-F in N=CF 118.9, C-H in C#CC 133.4
ΔH = 259.4 - 252.3 = 7.1 kcal/mol